## Bond strengths, computed (gas phase, 298.15 K, from a machine-learned potential, ±2 kJ/mol)

### COC(=O)COS(=O)(=O)OC

bond: radicals formed; bond dissociation enthalpy (kJ/mol)
C-O: [CH2]C(=O)OC + COS([O])(=O)=O; 346
O-S: COC(=O)CO[S](=O)=O + C[O] (methoxy radical); 353
O-S: COC(=O)C[O] + CO[S](=O)=O; 360
C-O: COC(=O)COS([O])(=O)=O + [CH3] (methyl radical); 377
C-O: [CH3] (methyl radical) + COS(=O)(=O)OCC([O])=O; 380
C-C: CO[C]=O + [CH2]OS(=O)(=O)OC; 386
C-H: COC(=O)[CH]OS(=O)(=O)OC + [H] (hydrogen atom); 398
C-H: [CH2]OC(=O)COS(=O)(=O)OC + [H] (hydrogen atom); 419
C-O: C[O] (methoxy radical) + COS(=O)(=O)OC[C]=O; 422
C-H: [CH2]OS(=O)(=O)OCC(=O)OC + [H] (hydrogen atom); 431

### COS(=O)(=O)OC (dimethyl sulfate)

O-S: C[O] (methoxy radical) + CO[S](=O)=O; 355
C-O: [CH3] (methyl radical) + COS([O])(=O)=O; 366
C-H: [CH2]OS(=O)(=O)OC + [H] (hydrogen atom); 424

### COS(=O)(=O)OCB(O)O

O-S: CO[S](=O)=O + [O]CB(O)O; 347
C-O: COS([O])(=O)=O + [CH2]B(O)O; 356
O-S: C[O] (methoxy radical) + O=[S](=O)OCB(O)O; 357
C-O: [CH3] (methyl radical) + [O]S(=O)(=O)OCB(O)O; 368
C-H: COS(=O)(=O)O[CH]B(O)O + [H] (hydrogen atom); 394
C-H: [CH2]OS(=O)(=O)OCB(O)O + [H] (hydrogen atom); 425
C-B: [CH2]OS(=O)(=O)OC + O[B]O; 440
O-H: COS(=O)(=O)OCB([O])O + [H] (hydrogen atom); 490
B-O: COS(=O)(=O)OC[B]O + [OH] (hydroxyl radical); 628

### COS(=O)(=O)OCBr

C-Br: [CH2]OS(=O)(=O)OC + [Br] (bromine atom); 289
O-S: CO[S](=O)=O + [O]CBr; 336
O-S: C[O] (methoxy radical) + O=[S](=O)OCBr; 355
C-O: COS([O])(=O)=O + [CH2]Br; 359
C-O: [CH3] (methyl radical) + [O]S(=O)(=O)OCBr; 378
C-H: COS(=O)(=O)O[CH]Br + [H] (hydrogen atom); 418
C-H: [CH2]OS(=O)(=O)OCBr + [H] (hydrogen atom); 428

### COS(=O)(=O)OCC#N

C-O: COS([O])(=O)=O + [CH2]C#N; 316
O-S: CO[S](=O)=O + N#CC[O]; 352
O-S: C[O] (methoxy radical) + N#CCO[S](=O)=O; 362
C-O: [CH3] (methyl radical) + N#CCOS([O])(=O)=O; 379
C-H: COS(=O)(=O)O[CH]C#N + [H] (hydrogen atom); 390
C-H: [CH2]OS(=O)(=O)OCC#N + [H] (hydrogen atom); 429
C-C: [CH2]OS(=O)(=O)OC + [C]#N; 482

### COS(=O)(=O)OCC(C)(C)C

O-S: C[O] (methoxy radical) + CC(C)(C)CO[S](=O)=O; 356
O-S: CO[S](=O)=O + CC(C)(C)C[O]; 356
C-O: [CH3] (methyl radical) + CC(C)(C)COS([O])(=O)=O; 366
C-C: COS(=O)(=O)OC[C](C)C + [CH3] (methyl radical); 373
C-C: [CH2]OS(=O)(=O)OC + C[C](C)C (tert-butyl radical); 379
C-O: COS([O])(=O)=O + [CH2]C(C)(C)C; 384
C-H: COS(=O)(=O)O[CH]C(C)(C)C + [H] (hydrogen atom); 420
C-H: [CH2]OS(=O)(=O)OCC(C)(C)C + [H] (hydrogen atom); 424
C-H: [CH2]C(C)(C)COS(=O)(=O)OC + [H] (hydrogen atom); 431

### COS(=O)(=O)OCC(C)=O

C-O: COS([O])(=O)=O + [CH2]C(C)=O; 341
C-C: [CH2]OS(=O)(=O)OC + C[C]=O (acetyl radical); 348
O-S: CO[S](=O)=O + CC(=O)C[O]; 349
O-S: C[O] (methoxy radical) + CC(=O)CO[S](=O)=O; 351
C-C: COS(=O)(=O)OC[C]=O + [CH3] (methyl radical); 360
C-O: [CH3] (methyl radical) + CC(=O)COS([O])(=O)=O; 376
C-H: COS(=O)(=O)O[CH]C(C)=O + [H] (hydrogen atom); 387
C-H: [CH2]C(=O)COS(=O)(=O)OC + [H] (hydrogen atom); 404
C-H: [CH2]OS(=O)(=O)OCC(C)=O + [H] (hydrogen atom); 427

### COS(=O)(=O)OCC1CC1

O-S: C[O] (methoxy radical) + O=[S](=O)OCC1CC1; 351
O-S: CO[S](=O)=O + [O]CC1CC1; 356
C-O: [CH3] (methyl radical) + [O]S(=O)(=O)OCC1CC1; 366
C-O: COS([O])(=O)=O + [CH2]C1CC1; 367
C-H: COS(=O)(=O)O[CH]C1CC1 + [H] (hydrogen atom); 412
C-H: [CH2]OS(=O)(=O)OCC1CC1 + [H] (hydrogen atom); 423
C-C: [CH2]OS(=O)(=O)OC + [CH]1CC1; 424
C-H: COS(=O)(=O)OC[C]1CC1 + [H] (hydrogen atom); 452
C-H: COS(=O)(=O)OCC1[CH]C1 + [H] (hydrogen atom); 458